(AlN)2 clusters (±0.5 kcal/mol), computed

isomer	shape	neighbours per atom	relative energy (kcal/mol)
A	flat	2.5	0
B	flat	2.0	9
C	straight	1.5	12
D	flat	2.5	33
E	flat	2.0	39
F	flat	2.0	47
G	flat	1.5	53

Isomer A (Å):
N (-1.54, -1.64, 2.14); Al (-0.15, -2.96, 2.66); N (-1.39, -1.60, 3.41); Al (-2.78, -0.28, 2.88)

Neighbours:
Al: 2 with 2 N
N: 2 with 2 Al and 1 N

Isomer B (Å):
Al 2.469 0.841 2.321
N 0.628 0.865 1.403
N 0.386 0.483 2.523
Al 0.515 -0.068 4.353

Neighbours:
Al: 1 with 2 N, 1 with 1 N
N: 1 with 1 Al and 1 N, 1 with 2 Al and 1 N

Isomer C (Å):
atom,x,y,z
N,-0.985,0.472,-0.843
Al,0.841,0.358,1.572
N,-0.258,0.425,0.120
Al,-2.085,0.537,-2.293

Neighbours:
Al: 2 with 1 N
N: 2 with 1 Al and 1 N